# Calculated geometry and vibrations (gas phase, Å, at the energy minimum)

## CC(=O)OCC(=O)NCB(O)O, C5H10BNO5

22
CC(=O)OCC(=O)NCB(O)O
H 0.020 0.747 2.763
H 1.240 -0.514 2.776
C -1.879 -0.272 -1.468
H 2.608 3.074 2.099
O 1.869 2.525 2.372
B 1.895 1.318 1.737
H -1.555 1.092 -3.076
H -0.920 -0.315 0.972
C 0.693 -1.180 0.155
H -2.896 -0.025 -3.305
C -0.214 -1.843 -0.875
O -2.418 -0.418 -0.396
C 0.779 0.261 2.155
O -0.744 -0.896 -1.817
N 0.084 -0.388 1.041
H -3.081 1.325 -2.172
H 0.397 -2.521 -1.458
C -2.383 0.600 -2.575
H -1.034 -2.372 -0.392
O 1.905 -1.397 0.139
O 2.858 1.055 0.827
H 2.775 0.144 0.498

Harmonic vibrations (cm^-1): 25, 43, 48, 76, 99, 131, 153, 202, 245, 264, 290, 337, 393, 444, 476, 553, 609, 618, 637, 659, 693, 768, 796, 841, 854, 869, 953, 992, 1031, 1042, 1074, 1087, 1112, 1154, 1275, 1281, 1286, 1301, 1349, 1398, 1417, 1423, 1460, 1469, 1480, 1486, 1491, 1599, 1715, 1782, 3023, 3068, 3088, 3124, 3147, 3181, 3184, 3578, 3596, 3846
Zero-point energy: 108.1 kcal/mol
Entropy at 298.15 K (vibrations below 60 cm^-1 counted as 60): 477.3 J/(mol K)
Rotational constants (GHz): 1.487, 0.501, 0.447

## FC(F)CSCBr, C3H5BrF2S

12
FC(F)CSCBr
Br 0.912 -1.735 -2.211
C -1.039 0.462 1.141
H -0.084 -1.338 0.492
S 1.480 0.416 -0.002
F -1.676 0.641 -0.048
H 1.572 0.660 -2.327
F -1.910 -0.180 1.962
C 0.894 0.138 -1.661
C 0.189 -0.391 0.957
H 0.616 -0.595 1.937
H -0.124 0.478 -1.799
H -0.829 1.445 1.559

Harmonic vibrations (cm^-1): 40, 59, 147, 190, 227, 296, 384, 460, 568, 591, 740, 798, 813, 883, 1032, 1098, 1150, 1156, 1222, 1235, 1281, 1389, 1426, 1446, 1458, 3070, 3110, 3120, 3137, 3202
Zero-point energy: 51.1 kcal/mol
Entropy at 298.15 K (vibrations below 60 cm^-1 counted as 60): 389.2 J/(mol K)
Rotational constants (GHz): 2.465, 0.664, 0.597

## C[S@](=O)COCC(N)=O, C4H9NO3S

18
C[S@](=O)COCC(N)=O
C -1.854 -0.455 1.385
H -0.754 1.166 2.189
H -3.036 -1.001 -0.145
C 1.020 -0.611 0.135
H 2.831 1.085 -1.317
S 1.108 -0.519 -1.677
N -2.166 -0.556 0.082
H -0.023 -0.415 2.464
H -1.543 -0.277 -0.667
H 2.046 -0.653 0.512
C -0.527 0.210 1.725
O 0.319 0.495 0.622
O -0.295 -0.378 -2.153
H 1.189 1.811 -1.231
H 0.509 -1.554 0.346
O -2.563 -0.834 2.302
C 1.836 1.116 -1.758
H 1.902 1.369 -2.813

Harmonic vibrations (cm^-1): 54, 72, 123, 137, 199, 222, 271, 288, 330, 347, 457, 490, 530, 552, 584, 691, 712, 748, 871, 903, 962, 977, 1004, 1060, 1093, 1117, 1157, 1261, 1288, 1331, 1355, 1370, 1419, 1456, 1470, 1479, 1487, 1651, 1761, 3012, 3052, 3060, 3080, 3132, 3157, 3174, 3465, 3682
Zero-point energy: 88.8 kcal/mol
Entropy at 298.15 K (vibrations below 60 cm^-1 counted as 60): 416.9 J/(mol K)
Rotational constants (GHz): 3.010, 0.796, 0.696

## Cc1nnc(CS[C@H]2CN[C@@H](O)N2)c(NN)c1C, C10H18N6OS

36
Cc1nnc(CS[C@H]2CN[C@@H](O)N2)c(NN)c1C
S 2.891 -0.593 -0.926
C -2.110 -0.380 0.549
H 0.172 2.386 -3.510
C -1.108 -0.671 1.490
O -0.913 2.389 -1.328
H -4.088 0.214 0.089
C 2.258 0.989 -1.532
C 0.472 2.539 -1.503
H 2.287 0.895 -3.701
C 1.475 -1.722 -1.080
N 1.235 1.597 -0.699
H 1.841 -2.651 -0.639
H 0.326 -3.165 2.446
H -1.672 -1.268 3.487
H -2.012 0.411 3.101
N 0.985 -2.479 2.801
H 3.173 1.590 -1.597
C 1.571 0.977 -2.886
H -3.339 1.173 1.369
H 0.593 -2.084 3.643
H 2.037 -1.572 1.362
C 0.218 -1.262 -0.406
H -1.132 1.452 -1.404
N 1.164 -1.438 1.847
H 1.595 1.997 0.154
C -3.443 0.168 0.960
N -0.774 -0.973 -1.234
H 0.855 0.152 -2.939
H 0.656 3.577 -1.225
N 0.940 2.294 -2.860
N -1.943 -0.536 -0.763
C -1.299 -0.394 2.950
H -0.348 -0.102 3.395
H -3.911 -0.455 1.723
H 1.250 -1.910 -2.127
C 0.097 -1.144 0.994

Harmonic vibrations (cm^-1): 27, 40, 63, 95, 99, 114, 128, 139, 167, 175, 206, 222, 241, 263, 271, 306, 328, 342, 371, 388, 406, 443, 478, 496, 500, 517, 543, 554, 586, 607, 651, 664, 718, 734, 767, 795, 810, 846, 858, 900, 918, 950, 954, 978, 1000, 1029, 1039, 1042, 1069, 1071, 1077, 1134, 1151, 1158, 1166, 1172, 1178, 1224, 1255, 1260, 1284, 1300, 1314, 1322, 1326, 1353, 1387, 1398, 1412, 1422, 1431, 1446, 1452, 1468, 1474, 1477, 1490, 1499, 1504, 1512, 1525, 1592, 1634, 1691, 2997, 3029, 3035, 3042, 3052, 3066, 3102, 3107, 3115, 3131, 3140, 3157, 3466, 3568, 3573, 3582, 3591, 3744
Zero-point energy: 188.5 kcal/mol
Entropy at 298.15 K (vibrations below 60 cm^-1 counted as 60): 567.5 J/(mol K)
Rotational constants (GHz): 0.520, 0.356, 0.256

## C1=C[C@H](Cc2ccccc2)CC1, C12H14

26
C1=C[C@H](Cc2ccccc2)CC1
H -2.858 2.881 1.214
H 2.083 -2.637 -0.466
H 0.719 -0.823 -1.257
C -0.259 -0.956 0.640
C -3.400 1.751 -0.528
C 1.003 -0.736 -0.201
H -3.711 0.409 -2.175
C 3.443 -0.947 -0.056
C 2.132 -1.729 0.133
H -0.005 -0.818 1.693
H 1.121 1.529 0.050
H -1.078 1.315 1.902
C 2.997 0.483 0.105
H 4.212 -1.240 0.660
H -4.180 2.435 -0.831
C 1.671 0.598 0.017
H 3.863 -1.100 -1.054
C -1.376 -0.025 0.257
H 3.684 1.308 0.226
C -3.136 0.612 -1.283
C -1.653 1.117 1.007
H 2.037 -2.017 1.182
H -0.585 -1.992 0.518
C -2.657 2.000 0.619
H -1.935 -1.153 -1.481
C -2.133 -0.266 -0.891

Harmonic vibrations (cm^-1): 38, 56, 74, 124, 215, 284, 302, 352, 411, 467, 513, 580, 619, 629, 711, 734, 753, 776, 823, 857, 860, 866, 924, 929, 942, 965, 987, 991, 1004, 1019, 1044, 1050, 1075, 1101, 1105, 1137, 1170, 1178, 1197, 1199, 1232, 1238, 1282, 1317, 1325, 1335, 1346, 1359, 1368, 1399, 1486, 1488, 1493, 1506, 1533, 1632, 1654, 1657, 2994, 3026, 3028, 3041, 3077, 3082, 3106, 3166, 3170, 3186, 3186, 3194, 3207, 3209
Zero-point energy: 142.1 kcal/mol
Entropy at 298.15 K (vibrations below 60 cm^-1 counted as 60): 422.6 J/(mol K)
Rotational constants (GHz): 2.520, 0.481, 0.450

## NC[C@H]1C[C@H](C(F)(F)F)C(=O)O1, C6H8F3NO2

20
NC[C@H]1C[C@H](C(F)(F)F)C(=O)O1
F -0.445 1.490 3.115
C -0.326 -0.982 -0.866
H 1.572 -0.813 0.193
C 0.510 -0.863 0.413
C -0.082 0.337 2.566
C 0.359 -0.450 -2.109
F -0.947 -0.601 2.971
H -0.659 -2.003 -1.040
H 1.433 1.224 -2.592
O -1.514 -0.202 -0.631
C -1.374 0.631 0.426
H 0.612 1.272 0.802
H -0.056 1.546 -2.041
C -0.005 0.414 1.062
F 1.117 0.010 3.073
N 0.746 0.944 -1.908
O -2.217 1.409 0.750
H 0.323 -1.717 1.061
H -0.305 -0.601 -2.965
H 1.257 -1.045 -2.277

Harmonic vibrations (cm^-1): 51, 63, 88, 143, 147, 202, 262, 276, 316, 341, 384, 486, 518, 562, 572, 601, 668, 729, 792, 822, 845, 879, 933, 940, 1008, 1027, 1052, 1108, 1128, 1157, 1200, 1207, 1210, 1235, 1289, 1309, 1318, 1341, 1388, 1404, 1408, 1428, 1497, 1503, 1664, 1856, 3020, 3084, 3087, 3099, 3116, 3149, 3513, 3600
Zero-point energy: 94.4 kcal/mol
Entropy at 298.15 K (vibrations below 60 cm^-1 counted as 60): 435.8 J/(mol K)
Rotational constants (GHz): 1.631, 0.663, 0.591